Geometry and vibrations, calculated (gas phase, Å, at the energy minimum)

CC(C)(CNN)O/N=C\c1nnc(C[C@H]2CCCCN2)[nH]1, C13H25N7O:

Frequencies (harmonic, cm-1): 20, 26, 40, 53, 66, 70, 93, 124, 142, 151, 180, 193, 214, 221, 248, 252, 285, 297, 313, 318, 324, 338, 346, 365, 411, 452, 453, 464, 484, 489, 542, 550, 585, 634, 699, 719, 723, 756, 780, 788, 812, 828, 832, 866, 873, 902, 913, 920, 929, 940, 952, 952, 966, 983, 986, 1014, 1031, 1040, 1053, 1069, 1084, 1096, 1101, 1113, 1135, 1150, 1160, 1163, 1184, 1199, 1222, 1245, 1257, 1286, 1293, 1300, 1314, 1316, 1327, 1351, 1353, 1367, 1374, 1378, 1390, 1397, 1402, 1405, 1419, 1438, 1468, 1477, 1482, 1486, 1488, 1491, 1494, 1496, 1497, 1503, 1503, 1507, 1516, 1521, 1574, 1680, 1690, 3004, 3012, 3018, 3024, 3025, 3028, 3032, 3039, 3042, 3073, 3078, 3085, 3090, 3110, 3111, 3116, 3123, 3126, 3135, 3210, 3460, 3481, 3551, 3573, 3578
Zero-point energy: 252.0 kcal/mol
Entropy at 298.15 K (vibrations below 60 cm^-1 counted as 60): 628.7 J/(mol K)
Rotational constants (GHz): 0.399, 0.181, 0.132

46
CC(C)(CNN)O/N=C\c1nnc(C[C@H]2CCCCN2)[nH]1 C13H25N7O
C 1.994 2.070 2.692
C 0.840 1.150 2.337
C 1.346 -0.214 1.904
C -0.221 1.017 3.441
N 0.226 0.503 4.726
N 0.833 1.442 5.610
O 0.175 1.634 1.145
N -0.334 2.917 1.351
C -0.920 3.369 0.303
C -1.096 2.740 -0.988
N -1.750 3.325 -1.972
N -1.739 2.464 -3.039
C -1.075 1.391 -2.669
C -0.813 0.192 -3.512
C -0.898 -1.122 -2.743
C -0.902 -2.323 -3.686
C -0.932 -3.630 -2.901
C 0.207 -3.675 -1.889
C 0.179 -2.437 -1.002
N 0.193 -1.182 -1.758
N -0.651 1.519 -1.390
H 1.633 3.058 2.970
H 2.573 1.649 3.514
H 2.655 2.174 1.832
H 2.038 -0.111 1.069
H 0.514 -0.845 1.594
H 1.874 -0.704 2.722
H -0.681 1.989 3.611
H -0.998 0.352 3.054
H 0.873 -0.263 4.615
H 1.289 2.191 5.103
H 0.092 1.855 6.159
H -1.340 4.359 0.403
H -1.536 0.204 -4.326
H 0.180 0.268 -3.967
H -1.831 -1.132 -2.167
H 0.001 -2.282 -4.306
H -1.758 -2.258 -4.359
H -0.878 -4.482 -3.579
H -1.885 -3.706 -2.370
H 0.144 -4.575 -1.275
H 1.165 -3.713 -2.417
H -0.731 -2.440 -0.395
H 1.025 -2.429 -0.315
H 1.072 -1.124 -2.266
H -0.151 0.815 -0.865

CC(C)(CNN)c1ccc(CCCn2ccnn2)cc1, C15H23N5:

Frequencies (harmonic, cm-1): 14, 21, 34, 42, 69, 74, 93, 104, 134, 169, 193, 224, 238, 248, 291, 305, 315, 331, 343, 346, 361, 377, 412, 419, 470, 483, 486, 559, 584, 648, 649, 659, 694, 714, 755, 785, 791, 826, 833, 854, 861, 871, 888, 895, 942, 957, 961, 966, 973, 990, 999, 1003, 1034, 1041, 1047, 1051, 1089, 1094, 1114, 1134, 1141, 1147, 1160, 1165, 1195, 1208, 1212, 1236, 1239, 1255, 1258, 1305, 1310, 1317, 1325, 1339, 1347, 1355, 1375, 1378, 1393, 1401, 1412, 1422, 1444, 1482, 1492, 1494, 1496, 1497, 1505, 1506, 1514, 1518, 1523, 1530, 1553, 1615, 1662, 1681, 2937, 3031, 3038, 3045, 3048, 3049, 3070, 3091, 3105, 3107, 3110, 3118, 3125, 3134, 3162, 3171, 3182, 3209, 3273, 3292, 3415, 3518, 3558
Zero-point energy: 234.5 kcal/mol
Entropy at 298.15 K (vibrations below 60 cm^-1 counted as 60): 601.9 J/(mol K)
Rotational constants (GHz): 0.602, 0.168, 0.159

43
CC(C)(CNN)c1ccc(CCCn2ccnn2)cc1 C15H23N5
C -0.706 -0.478 3.614
C -1.477 -1.000 2.403
C -2.974 -0.945 2.722
C -1.089 -2.466 2.159
N 0.311 -2.598 1.792
N 0.682 -3.933 1.453
C -1.193 -0.192 1.140
C -1.831 -0.528 -0.061
C -1.584 0.171 -1.232
C -0.687 1.243 -1.256
C -0.393 1.975 -2.538
C 0.312 1.100 -3.576
C 1.624 0.514 -3.079
N 2.550 1.550 -2.652
C 3.177 1.688 -1.465
C 3.913 2.838 -1.604
N 3.701 3.339 -2.849
N 2.873 2.551 -3.481
C -0.056 1.583 -0.065
C -0.301 0.877 1.113
H 0.369 -0.546 3.465
H -0.962 -1.081 4.486
H -0.975 0.555 3.833
H -3.579 -1.326 1.900
H -3.191 -1.543 3.609
H -3.279 0.082 2.918
H -1.752 -2.899 1.392
H -1.253 -3.031 3.080
H 0.491 -2.037 0.970
H -0.106 -4.424 1.035
H 0.907 -4.412 2.314
H -2.535 -1.350 -0.084
H -2.099 -0.115 -2.141
H 0.225 2.849 -2.324
H -1.322 2.345 -2.974
H 0.505 1.687 -4.473
H -0.331 0.265 -3.861
H 2.101 -0.074 -3.862
H 1.460 -0.129 -2.216
H 3.048 0.987 -0.662
H 4.566 3.324 -0.904
H 0.641 2.412 -0.053
H 0.218 1.174 2.012

CC(C)(CNN)c1ccc(CO/C=N/O)c(OCBr)c1, C13H20BrN3O3:

Frequencies (harmonic, cm-1): 17, 26, 29, 38, 44, 62, 71, 100, 140, 148, 159, 168, 178, 190, 221, 237, 254, 265, 303, 312, 314, 330, 338, 353, 374, 385, 392, 422, 446, 497, 515, 517, 552, 573, 605, 672, 691, 716, 765, 823, 836, 844, 882, 915, 924, 929, 948, 955, 960, 968, 978, 985, 994, 998, 1025, 1047, 1089, 1093, 1121, 1156, 1180, 1198, 1215, 1240, 1245, 1250, 1259, 1264, 1294, 1301, 1306, 1313, 1326, 1337, 1340, 1381, 1400, 1409, 1424, 1442, 1449, 1492, 1495, 1499, 1504, 1508, 1512, 1518, 1523, 1548, 1617, 1664, 1671, 1699, 2961, 3032, 3038, 3063, 3082, 3107, 3112, 3113, 3116, 3117, 3132, 3178, 3182, 3205, 3208, 3217, 3444, 3466, 3580, 3857
Zero-point energy: 207.2 kcal/mol
Entropy at 298.15 K (vibrations below 60 cm^-1 counted as 60): 649.8 J/(mol K)
Rotational constants (GHz): 0.314, 0.150, 0.116

40
CC(C)(CNN)c1ccc(CO/C=N/O)c(OCBr)c1 C13H20BrN3O3
C -3.303 0.508 0.966
C -2.689 -0.605 0.110
C -3.551 -0.793 -1.136
C -2.697 -1.901 0.933
N -2.072 -2.995 0.208
N -2.097 -4.172 1.019
C -1.249 -0.236 -0.231
C -0.785 -0.114 -1.540
C 0.542 0.219 -1.800
C 1.447 0.447 -0.771
C 2.877 0.773 -1.051
O 3.064 2.187 -0.848
C 4.311 2.629 -1.052
N 5.258 1.854 -1.398
O 6.444 2.609 -1.531
C 0.975 0.328 0.537
O 1.860 0.503 1.591
C 1.939 1.792 2.083
Br 0.464 2.244 3.315
C -0.337 -0.017 0.808
H -3.328 1.445 0.409
H -4.325 0.245 1.241
H -2.737 0.676 1.881
H -3.191 -1.614 -1.752
H -3.583 0.119 -1.733
H -4.570 -1.028 -0.829
H -2.215 -1.721 1.905
H -3.728 -2.191 1.137
H -1.115 -2.735 -0.008
H -2.022 -4.968 0.404
H -1.306 -4.194 1.656
H -1.451 -0.288 -2.371
H 0.883 0.295 -2.825
H 3.551 0.236 -0.384
H 3.140 0.529 -2.080
H 4.428 3.695 -0.896
H 7.078 1.940 -1.796
H 1.891 2.542 1.301
H 2.834 1.868 2.686
H -0.635 -0.110 1.842

CC(C)(CNN)c1ccc(CO/C=N\O)c(OCBr)c1, C13H20BrN3O3:

Frequencies (harmonic, cm-1): 18, 20, 24, 49, 51, 52, 73, 96, 98, 128, 144, 178, 192, 229, 251, 256, 267, 302, 312, 323, 332, 346, 346, 360, 378, 398, 436, 451, 470, 483, 510, 564, 594, 613, 635, 651, 705, 728, 773, 793, 815, 846, 852, 874, 876, 922, 930, 938, 959, 969, 978, 980, 1002, 1025, 1048, 1081, 1103, 1104, 1132, 1150, 1161, 1182, 1210, 1219, 1245, 1248, 1274, 1282, 1296, 1314, 1321, 1330, 1342, 1349, 1353, 1381, 1396, 1401, 1411, 1425, 1450, 1492, 1495, 1499, 1501, 1504, 1514, 1523, 1526, 1550, 1626, 1667, 1681, 1735, 2943, 3033, 3039, 3041, 3052, 3096, 3109, 3111, 3112, 3115, 3138, 3187, 3195, 3198, 3215, 3222, 3419, 3536, 3561, 3846
Zero-point energy: 207.7 kcal/mol
Entropy at 298.15 K (vibrations below 60 cm^-1 counted as 60): 646.8 J/(mol K)
Rotational constants (GHz): 0.247, 0.163, 0.108

40
CC(C)(CNN)c1ccc(CO/C=N\O)c(OCBr)c1 C13H20BrN3O3
C -1.017 2.865 0.826
C 0.037 2.190 -0.064
C 1.368 2.911 0.136
C -0.368 2.285 -1.546
N -0.546 3.660 -1.991
N -0.887 3.754 -3.374
C 0.127 0.710 0.291
C 1.319 0.089 0.644
C 1.352 -1.267 0.970
C 0.202 -2.036 0.946
C 0.195 -3.498 1.308
O 1.513 -4.014 1.451
C 2.122 -4.289 0.287
N 3.366 -4.522 0.160
O 4.026 -4.405 1.393
C -0.995 -1.412 0.587
O -2.095 -2.245 0.587
C -3.306 -1.743 0.168
Br -4.182 -0.618 1.522
C -1.041 -0.067 0.267
H -1.033 3.941 0.652
H -0.777 2.702 1.876
H -2.019 2.473 0.648
H 1.694 2.843 1.174
H 1.255 3.959 -0.127
H 2.149 2.493 -0.500
H -1.276 1.686 -1.718
H 0.426 1.843 -2.152
H -1.314 4.084 -1.491
H -1.420 2.938 -3.665
H -0.022 3.744 -3.897
H 2.239 0.651 0.679
H 2.288 -1.731 1.252
H -0.290 -3.655 2.269
H -0.356 -4.075 0.563
H 1.517 -4.336 -0.610
H 4.932 -4.605 1.148
H -3.974 -2.581 0.023
H -3.225 -1.123 -0.720
H -1.984 0.401 0.029

CC(C)(CNN)c1ccn[nH]1, C7H14N4:

Frequencies (harmonic, cm-1): 53, 96, 141, 164, 185, 217, 262, 288, 321, 330, 337, 350, 362, 446, 542, 618, 643, 705, 764, 803, 848, 878, 889, 936, 940, 960, 970, 1016, 1023, 1046, 1064, 1104, 1124, 1149, 1182, 1224, 1240, 1260, 1281, 1325, 1355, 1364, 1386, 1402, 1423, 1443, 1489, 1493, 1494, 1504, 1509, 1516, 1528, 1600, 1685, 2949, 3027, 3037, 3064, 3106, 3114, 3120, 3124, 3251, 3272, 3426, 3531, 3561, 3590
Zero-point energy: 137.9 kcal/mol
Entropy at 298.15 K (vibrations below 60 cm^-1 counted as 60): 430.1 J/(mol K)
Rotational constants (GHz): 1.563, 0.864, 0.647

25
CC(C)(CNN)c1ccn[nH]1 C7H14N4
C -1.845 -0.277 0.411
C -0.331 -0.518 0.358
C -0.029 -1.901 0.931
C 0.406 0.515 1.222
N 0.086 1.895 0.864
N 0.779 2.854 1.663
C 0.146 -0.455 -1.069
C 0.364 -1.440 -2.013
C 0.758 -0.745 -3.173
N 0.787 0.569 -2.976
N 0.406 0.716 -1.696
H -2.193 -0.256 1.446
H -2.365 -1.080 -0.108
H -2.123 0.658 -0.074
H -0.394 -1.970 1.956
H -0.523 -2.676 0.347
H 1.042 -2.102 0.928
H 0.173 0.315 2.279
H 1.482 0.385 1.092
H -0.897 2.066 1.027
H 0.920 2.491 2.603
H 1.696 2.981 1.255
H 0.260 -2.502 -1.886
H 1.023 -1.143 -4.137
H 0.371 1.621 -1.252

CC(C)(CNN)c1nc(C(F)(F)F)ns1, C7H11F3N4S:

Frequencies (harmonic, cm-1): 22, 34, 63, 103, 116, 143, 172, 183, 228, 252, 270, 279, 311, 327, 335, 345, 362, 391, 416, 438, 521, 549, 567, 605, 667, 709, 757, 773, 827, 835, 864, 924, 947, 962, 966, 1020, 1038, 1094, 1111, 1165, 1197, 1199, 1232, 1235, 1240, 1267, 1308, 1351, 1382, 1399, 1406, 1424, 1486, 1488, 1493, 1505, 1506, 1519, 1530, 1556, 1682, 2970, 3033, 3042, 3066, 3113, 3117, 3124, 3145, 3439, 3542, 3557
Zero-point energy: 123.3 kcal/mol
Entropy at 298.15 K (vibrations below 60 cm^-1 counted as 60): 514.2 J/(mol K)
Rotational constants (GHz): 1.077, 0.302, 0.263

26
CC(C)(CNN)c1nc(C(F)(F)F)ns1 C7H11F3N4S
C -1.197 -1.384 -1.077
C -0.417 -0.869 0.139
C -1.272 -1.019 1.394
C 0.882 -1.653 0.327
N 1.748 -1.507 -0.832
N 3.078 -1.980 -0.644
C -0.096 0.588 -0.085
N -0.897 1.555 0.285
C -0.339 2.740 -0.085
C -1.085 4.009 0.238
F -1.288 4.118 1.554
F -0.423 5.084 -0.166
F -2.283 4.015 -0.352
N 0.810 2.770 -0.700
S 1.305 1.206 -0.886
H -2.143 -0.850 -1.162
H -0.647 -1.235 -2.006
H -1.411 -2.447 -0.958
H -1.522 -2.070 1.541
H -2.191 -0.447 1.301
H -0.741 -0.661 2.275
H 0.641 -2.701 0.552
H 1.421 -1.245 1.185
H 1.374 -2.013 -1.623
H 3.605 -1.233 -0.210
H 3.088 -2.769 -0.003